## Computed geometry (gas phase, Å, at the energy minimum)

28
C11H13NO3
C 1.011 0.450 -0.688
N 1.059 0.317 2.282
H -1.165 -0.554 -5.747
C -0.258 0.026 -2.692
H -1.082 0.555 2.041
C -0.139 0.722 1.532
C -1.373 0.257 -0.575
C -0.164 0.469 0.071
H -2.392 -0.127 -2.418
H -2.293 0.259 -0.004
C 0.826 -1.788 3.507
H -1.913 -1.305 -4.321
C 0.755 1.735 2.153
C -1.434 0.037 -1.951
H -2.090 0.445 -4.605
O 1.357 -2.280 2.382
H 0.400 2.247 3.039
C 0.968 0.231 -2.051
H 1.427 2.296 1.519
H 1.597 -1.517 1.828
H -0.148 0.036 4.027
H 1.602 0.030 4.272
H 1.871 0.209 -2.645
C 0.807 -0.269 3.588
O -0.194 -0.178 -4.033
C -1.419 -0.410 -4.703
O 0.419 -2.488 4.391
H 1.965 0.597 -0.200
SMILES: COc1ccc([C@@H]2C[N@@]2CC(=O)O)cc1

28
C11H13NO3
C 0.988 -2.810 1.132
H 3.557 -0.842 0.275
O 3.677 0.121 0.364
O 2.612 1.680 1.546
H 1.377 -2.434 -0.995
H 2.213 -0.824 2.768
H -0.438 2.086 -1.783
C -2.707 3.118 -1.626
C -0.101 -0.970 -0.341
C 1.856 -0.586 1.765
C -2.372 -0.162 -0.123
H -1.934 3.666 -1.085
H 0.232 -2.605 1.881
C -1.414 -1.135 0.106
O -3.032 1.909 -0.966
H 0.836 -0.205 1.845
C -2.031 1.009 -0.802
C 0.220 0.196 -1.031
H 1.349 -3.827 1.101
H 1.232 0.347 -1.384
H -3.389 -0.285 0.218
C 2.733 0.532 1.224
H -3.620 3.703 -1.644
C 0.953 -1.991 -0.102
C -0.728 1.188 -1.261
H -1.692 -2.037 0.633
H -2.374 2.932 -2.648
N 1.997 -1.774 0.935
SMILES: COc1ccc([C@@H]2C[N@]2CC(=O)O)cc1

37
C12H20N4O
C -0.182 -0.577 -2.156
H -0.176 2.564 -1.262
C -0.816 0.076 -3.207
H 1.375 0.840 -1.944
H -0.090 -0.921 3.462
H 1.391 2.511 0.906
O 1.861 -0.858 -0.941
H -0.521 3.268 1.172
C 0.880 0.091 -1.315
H 1.568 -1.541 3.363
H 0.749 -3.286 1.980
C 0.322 0.854 -0.081
C 1.630 0.634 1.979
H -0.389 -3.158 3.143
H 2.653 0.424 2.289
H -2.845 -2.220 -4.229
N 0.043 -2.676 2.368
C -1.283 2.784 0.563
H 1.721 -1.062 0.002
N -1.513 -2.495 -2.686
C 1.533 1.455 0.690
N 0.928 -0.607 1.649
N -1.764 -0.492 -3.954
C -0.260 -0.142 0.929
C -0.566 -1.900 -1.958
C -2.070 -1.749 -3.639
H 1.118 1.152 2.804
H -0.949 0.360 1.624
H -0.547 1.094 -3.465
H -1.896 3.569 0.122
H -1.925 2.208 1.227
C -0.681 1.918 -0.538
H 2.440 1.353 0.098
H -1.497 1.433 -1.077
H -0.790 -0.977 0.477
H -0.083 -2.503 -1.200
C 0.633 -1.426 2.805
SMILES: CC[C@@]1([C@@H](O)c2cncnc2)CCN(CN)C1

37
C12H20N4O
H 2.436 1.756 -0.588
H -1.218 -1.081 1.270
H 2.771 0.227 -1.425
C 0.633 0.649 -1.115
C -1.808 -1.239 -0.758
C -1.526 -1.895 -1.952
N -4.080 -1.073 -1.501
H 4.799 0.069 -0.109
H 0.323 1.561 -1.623
H -0.532 -2.275 -2.140
H -4.426 -1.832 -3.381
H -2.378 0.654 2.027
C -0.148 0.452 0.211
H 0.756 -0.018 2.173
H 1.116 1.609 1.555
H 0.459 -0.181 -1.796
C -3.675 -1.672 -2.620
H 4.398 -1.350 0.594
H -0.700 2.503 0.243
C 0.965 0.555 1.269
C -1.199 1.545 0.415
O 0.254 -1.965 0.142
C -3.137 -0.870 -0.580
H -2.568 2.392 1.855
H -1.963 1.462 -0.360
H -1.105 1.734 2.576
C 3.373 0.235 1.339
C -1.848 1.577 1.794
C -0.750 -0.977 0.283
C 2.110 0.711 -0.709
H -3.465 -0.401 0.340
N 2.142 0.025 0.584
H 1.114 -1.546 0.329
N 4.550 -0.365 0.767
H 3.561 1.312 1.453
N -2.447 -2.109 -2.895
H 3.215 -0.182 2.333
SMILES: CC[C@@]1([C@H](O)c2cncnc2)CCN(CN)C1